Proton affinities, calculated (isolated molecules, 298.15 K, ±0.02 eV):

**CC(=O)Oc1ccc(O)o1**

ion formed: atom, proton affinity (eV)
CC(=[OH+])Oc1ccc(O)o1: O, 8.505
CC(=O)Oc1ccc([OH2+])o1: O, 7.357

**CC(=O)c1ccc(-c2ccccc2)o1**

CC(=[OH+])c1ccc(-c2ccccc2)o1: O, 9.392

**CC(=O)c1ccc(C(=O)O)o1**

CC(=[OH+])c1ccc(C(=O)O)o1: O, 8.807
CC(=O)c1ccc(C(O)=[OH+])o1: O, 8.492

**CC(=O)c1ccc(C(C)(C)C)o1**

CC(=[OH+])c1ccc(C(C)(C)C)o1: O, 9.335